# Bond dissociation enthalpies, computed (isolated molecules, 298.15 K, ±0.02 eV)

## C=CC1CCC=C1c1ccc(C(F)(F)F)cc1

bond: radicals formed | bond dissociation enthalpy (eV)
C-H: C=C[C]1CCC=C1c1ccc(C(F)(F)F)cc1 + hydrogen atom, [H] | 3.237
C-H: C=CC1C[CH]C=C1c1ccc(C(F)(F)F)cc1 + hydrogen atom, [H] | 3.475
C-C: vinyl radical, [CH]=C + FC(F)(F)c1ccc(C2=CCC[CH]2)cc1 | 3.732
C-H: C=CC1[CH]CC=C1c1ccc(C(F)(F)F)cc1 + hydrogen atom, [H] | 4.219
C-H: C=[C]C1CCC=C1c1ccc(C(F)(F)F)cc1 + hydrogen atom, [H] | 4.661
C-H: [CH]=CC1CCC=C1c1ccc(C(F)(F)F)cc1 + hydrogen atom, [H] | 4.817
C-C: C=CC1CCC=C1c1cc[c]cc1 + F[C](F)F | 4.821
C-H: C=CC1CCC=C1c1[c]cc(C(F)(F)F)cc1 + hydrogen atom, [H] | 4.883
C-H: C=CC1CC[C]=C1c1ccc(C(F)(F)F)cc1 + hydrogen atom, [H] | 4.903
C-H: C=CC1CCC=C1c1c[c]c(C(F)(F)F)cc1 + hydrogen atom, [H] | 4.935
C-F: C=CC1CCC=C1c1ccc([C](F)F)cc1 + fluorine atom, [F] | 5.107
C-C: C=CC1[C]=CCC1 + FC(F)(F)c1cc[c]cc1 | 5.275

## C=CC1CCC=C1c1cccs1

C-H: C=C[C]1CCC=C1c1cccs1 + hydrogen atom, [H] | 3.282
C-H: C=CC1C[CH]C=C1c1cccs1 + hydrogen atom, [H] | 3.411
C-C: vinyl radical, [CH]=C + [CH]1CCC=C1c1cccs1 | 3.761
C-H: C=CC1[CH]CC=C1c1cccs1 + hydrogen atom, [H] | 4.213
C-H: C=[C]C1CCC=C1c1cccs1 + hydrogen atom, [H] | 4.655
C-H: [CH]=CC1CCC=C1c1cccs1 + hydrogen atom, [H] | 4.814
C-H: C=CC1CC[C]=C1c1cccs1 + hydrogen atom, [H] | 4.935
C-H: C=CC1CCC=C1c1[c]ccs1 + hydrogen atom, [H] | 4.989
C-H: C=CC1CCC=C1c1c[c]cs1 + hydrogen atom, [H] | 5.001
C-H: C=CC1CCC=C1c1cc[c]s1 + hydrogen atom, [H] | 5.091
C-C: C=CC1[C]=CCC1 + [c]1cccs1 | 5.517

## C=CCC1=CCCC1

C-H: C=C[CH]C1=CCCC1 + hydrogen atom, [H] | 3.279
C-H: C=CCC1=C[CH]CC1 + hydrogen atom, [H] | 3.656
C-H: C=CCC1=CCC[CH]1 + hydrogen atom, [H] | 3.697
C-C: vinyl radical, [CH]=C + [CH2]C1=CCCC1 | 3.724
C-C: allyl radical, [CH2]C=C + [C]1=CCCC1 | 3.923
C-H: C=CCC1=CC[CH]C1 + hydrogen atom, [H] | 4.192
C-H: C=[C]CC1=CCCC1 + hydrogen atom, [H] | 4.682
C-H: [CH]=CCC1=CCCC1 + hydrogen atom, [H] | 4.822
C-H: C=CCC1=[C]CCC1 + hydrogen atom, [H] | 4.942

## C=CCC1=CCCC1C=O

C-C: C=CCC1=CCC[CH]1 + formyl radical, [CH]=O | 2.999
C-H: C=C[CH]C1=CCCC1C=O + hydrogen atom, [H] | 3.368
C-H: C=CCC1=CCC[C]1C=O + hydrogen atom, [H] | 3.374
C-H: C=CCC1=C[CH]CC1C=O + hydrogen atom, [H] | 3.673
C-C: vinyl radical, [CH]=C + [CH2]C1=CCCC1C=O | 3.722
C-H: C=CCC1=CCCC1[C]=O + hydrogen atom, [H] | 3.828
C-C: allyl radical, [CH2]C=C + O=CC1[C]=CCC1 | 3.978
C-H: C=CCC1=CC[CH]C1C=O + hydrogen atom, [H] | 4.207
C-H: C=[C]CC1=CCCC1C=O + hydrogen atom, [H] | 4.704
C-H: [CH]=CCC1=CCCC1C=O + hydrogen atom, [H] | 4.838
C-H: C=CCC1=[C]CCC1C=O + hydrogen atom, [H] | 4.941